Distorted molecules, calculated positions (Å) and forces (eV/Å, ±0.009). Atoms in the order of the SMILES, hydrogens last

O=C(CCO)OCc1ccc(C(F)(F)F)cc1

Energy above the relaxed shape: 2.165 eV

atom x y z Fx Fy Fz
O1 -1.616 -0.941 -1.527 4.973 -1.556 -0.390
C2 -0.409 -1.341 -1.768 -3.820 0.073 2.506
C3 0.159 -1.338 -3.139 1.465 1.739 1.538
C4 -0.749 -0.593 -4.065 3.181 -3.830 -4.382
O5 -1.905 -1.299 -4.334 -1.618 0.472 1.295
O6 0.445 -1.920 -0.817 -1.167 0.976 -1.037
C7 -0.034 -1.991 0.552 -7.063 5.140 -3.323
C8 0.061 -0.627 1.249 1.794 -4.794 -1.920
C9 -0.892 0.254 1.324 -4.057 3.140 0.185
C10 -0.666 1.474 1.971 -0.507 1.612 0.392
C11 0.584 1.800 2.499 0.063 -2.600 -0.103
C12 0.817 3.033 3.295 -0.850 0.638 -0.478
F13 0.435 2.961 4.597 0.289 0.020 -1.082
F14 0.101 4.057 2.721 0.779 -0.540 0.861
F15 2.109 3.337 3.263 0.005 0.509 0.317
C16 1.593 0.795 2.395 0.263 2.014 1.031
C17 1.271 -0.386 1.742 5.013 0.384 1.922
H18 1.178 -0.869 -3.026 -0.909 -0.222 -0.358
H19 0.352 -2.329 -3.408 0.088 -1.583 -0.631
H20 -0.777 0.357 -3.782 -1.166 4.088 1.415
H21 -0.189 -0.543 -5.095 -0.894 -0.110 1.707
H22 -2.440 -1.187 -3.514 0.324 -0.350 -0.882
H23 -1.228 -2.147 0.468 2.691 -0.311 0.253
H24 0.419 -2.717 1.015 2.614 -3.869 2.296
H25 -1.863 0.026 0.881 0.221 0.266 0.213
H26 -1.437 2.265 2.095 0.305 -0.959 -0.365
H27 2.571 1.073 2.895 -1.103 -0.966 -0.967
H28 2.092 -1.141 1.667 -0.914 0.618 -0.011

C[Si](C)(C)/C=C/C=C/c1ccco1

Energy above the relaxed shape: 4.403 eV

atom x y z Fx Fy Fz
C1 -3.043 -2.765 0.503 -2.313 0.091 -3.105
Si2 -1.537 -2.075 1.132 0.759 -3.740 4.899
C3 -0.086 -3.357 1.089 -2.718 -1.040 -1.267
C4 -1.936 -1.899 3.023 1.000 -1.863 0.961
C5 -1.063 -0.547 0.542 -4.411 4.359 0.008
C6 0.026 -0.188 -0.034 4.365 -0.446 -1.112
C7 0.447 1.077 -0.615 -4.075 0.558 2.113
C8 1.660 1.315 -1.003 2.021 4.855 -3.657
C9 2.077 2.627 -1.771 -3.781 -1.192 3.634
C10 3.219 3.127 -2.278 1.347 -4.432 -0.165
C11 2.940 4.354 -2.654 -1.430 7.165 -1.402
C12 1.614 4.750 -2.233 11.155 -8.367 -4.870
O13 1.108 3.784 -1.676 -1.593 -8.038 2.819
H14 -3.302 -3.714 0.968 -0.107 0.146 0.143
H15 -3.961 -2.080 0.398 1.368 -0.969 0.568
H16 -2.803 -2.999 -0.572 -0.383 -0.087 0.669
H17 0.731 -2.938 1.552 1.998 0.937 1.057
H18 -0.281 -4.362 1.554 -0.130 1.078 -0.339
H19 0.149 -3.539 0.038 0.253 -0.104 -0.012
H20 -2.210 -2.895 3.557 0.161 1.277 -1.316
H21 -2.734 -1.225 3.255 -0.544 0.563 0.024
H22 -1.066 -1.614 3.647 -0.223 0.295 -0.509
H23 -1.915 0.262 0.638 1.489 -1.317 -0.290
H24 0.795 -0.990 0.004 -0.094 0.650 -0.538
H25 -0.355 1.903 -0.519 1.497 -1.230 -0.644
H26 2.475 0.681 -1.102 0.982 -1.728 0.327
H27 4.152 2.564 -2.532 -1.163 0.565 0.543
H28 3.655 5.027 -3.106 -0.180 0.046 -0.076
H29 1.275 5.545 -2.073 -5.248 11.965 1.537

C=C[C@H](OC/C=C/C(C)=O)c1ccc(N)cc1

Energy above the relaxed shape: 6.535 eV

atom x y z Fx Fy Fz
C1 3.425 0.722 2.448 1.785 -1.560 0.563
C2 2.969 -0.232 1.621 0.439 6.265 0.171
C3 2.116 0.004 0.497 -2.575 2.321 -1.582
O4 1.885 1.401 0.534 -0.711 3.499 -1.671
C5 1.477 2.109 -0.781 -2.014 -2.822 3.032
C6 0.052 1.608 -1.157 6.806 1.124 -3.622
C7 -0.188 1.211 -2.403 -1.183 0.069 3.772
C8 -1.482 0.747 -2.690 -4.174 0.203 -3.233
C9 -2.771 0.810 -1.786 11.037 9.385 4.617
O10 -1.707 0.427 -3.871 0.247 -0.327 0.854
C11 0.709 -0.661 0.764 8.751 -2.631 -8.492
C12 -0.106 -0.265 1.615 -5.968 -1.492 2.863
C13 -1.319 -0.933 1.763 -3.009 1.042 1.546
C14 -1.815 -1.831 0.828 6.776 2.597 0.438
N15 -2.948 -2.428 0.997 -3.879 -5.688 -2.695
C16 -0.803 -2.123 -0.176 -3.019 -3.895 -0.688
C17 0.483 -1.671 -0.211 -5.223 2.126 4.987
H18 4.174 0.438 3.227 -1.080 0.075 -0.444
H19 3.337 1.763 2.296 -0.422 0.747 -0.339
H20 3.072 -1.153 1.805 1.374 -6.967 1.702
H21 2.547 -0.143 -0.547 -0.465 -0.956 1.317
H22 2.218 1.870 -1.425 1.983 -1.626 -2.592
H23 1.637 3.159 -0.767 -0.609 1.101 1.341
H24 -0.574 1.834 -0.458 -4.239 0.541 3.973
H25 0.517 1.165 -3.132 1.934 -0.274 -1.954
H26 -3.450 0.475 -2.234 -10.004 -4.993 -6.536
H27 -2.493 0.351 -0.944 0.342 -2.094 3.437
H28 -2.990 1.961 -1.411 0.571 -2.748 -1.247
H29 0.117 0.405 2.287 1.277 3.692 3.352
H30 -2.033 -0.645 2.631 1.372 -0.413 -1.392
H31 -3.369 -2.531 1.876 -0.194 0.637 1.389
H32 -2.980 -3.431 0.577 0.012 2.573 0.607
H33 -1.122 -3.046 -0.788 0.625 1.623 0.261
H34 1.016 -1.867 -1.001 3.440 -1.132 -3.736